Conformers (computed, isolated molecules, atoms numbered as in the SMILES, hydrogens last, machine-learned potential, ±0.4 kJ/mol):

**O=C([C@@H]1CCC[C@@H](B(O)O)C1)[C@H]1CCC[C@H](OCC2CC2)C1**

conformer,shape,energy above the lowest (kJ/mol)
1,O1-C2-C3-C4 120°; C6-C7-B8-O9 -24°; C7-B8-O9-H31 -176°; C7-B8-O10-H32 175°; O1-C2-C12-C13 14°; C2 on C3 equatorial; B8 on C7 axial; C2 on C12 axial; O17 on C16 equatorial,0.00
2,O1-C2-C3-C4 29°; C6-C7-B8-O9 149°; C7-B8-O9-H31 176°; C7-B8-O10-H32 3°; O1-C2-C12-C13 -104°,9.92
3,O1-C2-C3-C4 67°; C6-C7-B8-O9 151°; C7-B8-O9-H31 178°; C7-B8-O10-H32 -175°; O1-C2-C12-C13 60°; C2 on C3 equatorial; B8 on C7 axial; C2 on C12 axial; O17 on C16 equatorial,12.48
4,O1-C2-C3-C4 68°; C6-C7-B8-O9 -33°; C7-B8-O9-H31 -177°; C7-B8-O10-H32 176°; O1-C2-C12-C13 -12°,18.56
5,O1-C2-C3-C4 109°; C6-C7-B8-O9 -33°; C7-B8-O9-H31 2°; C7-B8-O10-H32 177°; O1-C2-C12-C13 -65°,22.15

**CSCCCS(C)(=O)=O**

conformer,shape,energy above the lowest (kJ/mol)
1,C1-S2-C3-C4 -64°; S2-C3-C4-C5 -61°; C3-C4-C5-S6 174°; C4-C5-S6-C7 -180°,0.00
2,C1-S2-C3-C4 -71°; S2-C3-C4-C5 -62°; C3-C4-C5-S6 -78°; C4-C5-S6-C7 -178°,2.20
3,C1-S2-C3-C4 -74°; S2-C3-C4-C5 -66°; C3-C4-C5-S6 179°; C4-C5-S6-C7 -71°,3.36
4,C1-S2-C3-C4 163°; S2-C3-C4-C5 -65°; C3-C4-C5-S6 -74°; C4-C5-S6-C7 -173°,3.51
5,C1-S2-C3-C4 179°; S2-C3-C4-C5 67°; C3-C4-C5-S6 177°; C4-C5-S6-C7 71°,4.85

**CCCC(=O)N(C)C**

conformer,shape,energy above the lowest (kJ/mol)
1,C1-C2-C3-C4 -72°; C2-C3-C4-O5 -8°; C3-C4-N6-C7 14°,0.00
2,C1-C2-C3-C4 72°; C2-C3-C4-O5 9°; C3-C4-N6-C7 7°,0.10
3,C1-C2-C3-C4 180°; C2-C3-C4-O5 0°; C3-C4-N6-C7 11°,0.29
4,C1-C2-C3-C4 -177°; C2-C3-C4-O5 95°; C3-C4-N6-C7 176°,2.48
5,C1-C2-C3-C4 59°; C2-C3-C4-O5 -101°; C3-C4-N6-C7 4°,3.01

**FCSc1c(OCC(F)(F)F)ncc2nncnc12**

conformer,shape,energy above the lowest (kJ/mol)
1,F1-C2-S3-C4 69°; C2-S3-C4-C5 57°; C4-C5-O6-C7 -179°; C5-O6-C7-C8 179°; O6-C7-C8-F9 -178°,0.00
2,F1-C2-S3-C4 -70°; C2-S3-C4-C5 124°; C4-C5-O6-C7 -177°; C5-O6-C7-C8 180°; O6-C7-C8-F9 61°,0.26
3,F1-C2-S3-C4 -72°; C2-S3-C4-C5 122°; C4-C5-O6-C7 178°; C5-O6-C7-C8 -97°; O6-C7-C8-F9 180°,1.19
4,F1-C2-S3-C4 -72°; C2-S3-C4-C5 124°; C4-C5-O6-C7 -172°; C5-O6-C7-C8 93°; O6-C7-C8-F9 -58°,2.03
5,F1-C2-S3-C4 -72°; C2-S3-C4-C5 122°; C4-C5-O6-C7 -169°; C5-O6-C7-C8 93°; O6-C7-C8-F9 -59°,2.04

**C[C@@H]1CCC[C@H](O)O1**

conformer,shape,energy above the lowest (kJ/mol)
1,C5-C6-O7-H20 -172°; C1 on C2 equatorial; O7 on C6 equatorial,0.00
2,C5-C6-O7-H20 -176°,16.13
3,C5-C6-O7-H20 -165°,21.85
4,C5-C6-O7-H20 178°,24.59

**CC(=O)N[C@@H]1C[C@@H]2S[C@@H]2C[C@@H]1C[C@]1(S(N)(=O)=O)CCC[C@@H](Cl)C1**

conformer,shape,energy above the lowest (kJ/mol)
1,C1-C2-N4-C5 177°; C2-N4-C5-C6 -134°; C10-C11-C12-C13 143°; C11-C12-C13-S14 -65°; C12-C13-S14-N15 93°,0.00
2,C1-C2-N4-C5 174°; C2-N4-C5-C6 -114°; C10-C11-C12-C13 155°; C11-C12-C13-S14 -159°; C12-C13-S14-N15 66°,16.36
3,C1-C2-N4-C5 -179°; C2-N4-C5-C6 -163°; C10-C11-C12-C13 94°; C11-C12-C13-S14 -175°; C12-C13-S14-N15 -180°,18.24
4,C1-C2-N4-C5 173°; C2-N4-C5-C6 -110°; C10-C11-C12-C13 157°; C11-C12-C13-S14 -156°; C12-C13-S14-N15 -175°,19.11
5,C1-C2-N4-C5 176°; C2-N4-C5-C6 -93°; C10-C11-C12-C13 94°; C11-C12-C13-S14 -173°; C12-C13-S14-N15 64°,23.30